## Calculated deprotonation enthalpies (gas phase, 298.15 K, machine-learned potential, ±0.019 eV)

### CC=CCC=O

ion formed: atom, deprotonation enthalpy (eV)
CC=C[CH-]C=O: C, 15.257

### CC=CCCC#N

CC=CC[CH-]C#N: C, 16.187

### CC=CCCN

CC=CCC[NH-]: N, 17.172

### CC=CCOC(C)=O

[CH2-]C(=O)OCC=CC: C, 16.118